Computed tautomeric equilibria (isolated molecules, 298.15 K, ±0.4 kcal/mol):

| tautomer A | tautomer B | ΔH (A to B) (kcal/mol) | ΔG (A to B) (kcal/mol) |
| --- | --- | --- | --- |
| C=C(O)CC(F)F | CC(O)=CC(F)F | -1.2 | -1.1 |
| CC(=O)CC(F)F | CC(O)=CC(F)F | 9.5 | 10.2 |
| C=C(O)OC1CCCC(CC)N1 | CCC1CCCC(OC(C)=O)N1 | -27.1 | -27.1 |
| CS(=O)(=O)C1CCC(=C(O)O)CC1S | CS(=O)(=O)C1CCC(C(=O)O)CC1S | -24.6 | -24.1 |